Reaction enthalpies from bond strengths, computed (gas phase, 298.15 K, bond dissociation enthalpies in kcal/mol, from a machine-learned potential, ±0.6 kcal/mol)

CCCNS(=O)(=O)CC1CC1 + [H][H] (hydrogen) -> CC (ethane) + CNS(=O)(=O)CC1CC1: ΔH -7.8 kcal/mol
  broken: C-C in CCCNS(=O)(=O)CC1CC1 85.2, H-H in [H][H] (hydrogen) 104.1
  formed: C-H in CC (ethane) 101.0, C-H in CNS(=O)(=O)CC1CC1 96.1

O=C(Cc1ccc(F)cc1)NCB(O)O + C (methane) -> CC(=O)NCB(O)O + Cc1ccc(F)cc1: ΔH 1.8 kcal/mol
  broken: C-C in O=C(Cc1ccc(F)cc1)NCB(O)O 77.2, C-H in C (methane) 104.7
  formed: C-C in CC(=O)NCB(O)O 90.5, C-H in Cc1ccc(F)cc1 89.6

C#Cc1cccc(C(=O)COC)c1 + Br (hydrogen bromide) -> C#Cc1cccc(C(=O)CBr)c1 + CO (methanol): ΔH -2.5 kcal/mol
  broken: C-O in C#Cc1cccc(C(=O)COC)c1 77.4, Br-H in Br (hydrogen bromide) 87.2
  formed: C-Br in C#Cc1cccc(C(=O)CBr)c1 62.4, O-H in CO (methanol) 104.7

CSNC(=O)NN(C)C + CCl (chloromethane) -> C (methane) + CSNC(=O)NN(C)CCl: ΔH -8.0 kcal/mol
  broken: H-C in CSNC(=O)NN(C)C 95.5, C-Cl in CCl (chloromethane) 83.6
  formed: H-C in C (methane) 104.7, C-Cl in CSNC(=O)NN(C)CCl 82.4

COC(=O)C1CCC(=O)C(C(=O)OC)C1 + [H][H] (hydrogen) -> COC(=O)C1CC(C(=O)O)CCC1=O + C (methane): ΔH -22.1 kcal/mol
  broken: O-C in COC(=O)C1CCC(=O)C(C(=O)OC)C1 88.0, H-H in [H][H] (hydrogen) 104.1
  formed: O-H in COC(=O)C1CC(C(=O)O)CCC1=O 109.5, C-H in C (methane) 104.7